## Conformers, computed (isolated molecules, atoms numbered as in the SMILES, hydrogens last, machine-learned potential, ±0.4 kJ/mol)

### COCC(=O)OCF

conformer: shape, energy above the lowest (kJ/mol)
1: C1-O2-C3-C4 75°; O2-C3-C4-O5 -4°; C3-C4-O6-C7 176°; C4-O6-C7-F8 -84°, 0.0
2: C1-O2-C3-C4 -75°; O2-C3-C4-O5 -1°; C3-C4-O6-C7 175°; C4-O6-C7-F8 -84°, 1.0
3: C1-O2-C3-C4 -70°; O2-C3-C4-O5 156°; C3-C4-O6-C7 178°; C4-O6-C7-F8 -85°, 4.3
4: C1-O2-C3-C4 178°; O2-C3-C4-O5 -7°; C3-C4-O6-C7 175°; C4-O6-C7-F8 -86°, 6.6
5: C1-O2-C3-C4 75°; O2-C3-C4-O5 -2°; C3-C4-O6-C7 -180°; C4-O6-C7-F8 -178°, 7.6

15
COCC(=O)OCF conformer 1, 0.0 kJ/mol
C -0.097 -2.409 -0.814
O -0.434 -1.979 0.494
C 0.235 -0.822 0.875
C -0.303 0.430 0.216
O -1.159 0.492 -0.615
O 0.346 1.515 0.731
C 0.015 2.747 0.155
F 0.766 2.930 -0.971
H -0.623 -3.344 -0.978
H -0.410 -1.681 -1.563
H 0.980 -2.581 -0.896
H 1.310 -0.872 0.660
H 0.120 -0.706 1.952
H -1.033 2.773 -0.126
H 0.287 3.507 0.879

15
COCC(=O)OCF conformer 2, 1.0 kJ/mol
C 0.602 2.103 -1.334
O 1.480 1.359 -0.509
C 1.129 0.017 -0.418
C -0.075 -0.232 0.466
O -0.704 0.587 1.066
O -0.351 -1.569 0.474
C -1.381 -1.966 1.335
F -0.871 -2.145 2.588
H -0.405 2.132 -0.918
H 1.001 3.111 -1.383
H 0.571 1.678 -2.342
H 1.969 -0.522 0.019
H 0.925 -0.428 -1.399
H -2.153 -1.205 1.387
H -1.739 -2.921 0.968

15
COCC(=O)OCF conformer 3, 4.3 kJ/mol
C -0.508 1.697 1.191
O 0.833 1.383 0.865
C 0.980 1.057 -0.483
C 0.356 -0.262 -0.902
O 0.010 -0.509 -2.023
O 0.290 -1.143 0.129
C -0.310 -2.372 -0.169
F -1.664 -2.248 -0.038
H -0.863 2.544 0.597
H -1.168 0.842 1.029
H -0.523 1.963 2.243
H 0.564 1.822 -1.144
H 2.049 0.976 -0.682
H -0.093 -2.675 -1.188
H 0.046 -3.074 0.577

15
COCC(=O)OCF conformer 4, 6.6 kJ/mol
C 2.720 0.655 0.839
O 1.617 -0.216 0.717
C 0.537 0.421 0.114
C -0.599 -0.556 -0.037
O -0.575 -1.725 0.195
O -1.696 0.118 -0.497
C -2.804 -0.679 -0.803
F -2.680 -1.146 -2.081
H 3.055 1.007 -0.141
H 3.519 0.091 1.310
H 2.474 1.522 1.460
H 0.181 1.277 0.699
H 0.786 0.794 -0.888
H -3.673 -0.032 -0.755
H -2.863 -1.532 -0.133

### COCC(=O)OCNC(C)=O

1: C1-O2-C3-C4 75°; O2-C3-C4-O5 -2°; C3-C4-O6-C7 -178°; C4-O6-C7-N8 -69°; O6-C7-N8-C9 -90°, 0.0
2: C1-O2-C3-C4 -177°; O2-C3-C4-O5 -163°; C3-C4-O6-C7 180°; C4-O6-C7-N8 -68°; O6-C7-N8-C9 -93°, 8.0
3: C1-O2-C3-C4 -71°; O2-C3-C4-O5 156°; C3-C4-O6-C7 178°; C4-O6-C7-N8 -72°; O6-C7-N8-C9 -72°, 10.2
4: C1-O2-C3-C4 -75°; O2-C3-C4-O5 3°; C3-C4-O6-C7 -178°; C4-O6-C7-N8 177°; O6-C7-N8-C9 -83°, 10.5
5: C1-O2-C3-C4 -73°; O2-C3-C4-O5 -2°; C3-C4-O6-C7 177°; C4-O6-C7-N8 -179°; O6-C7-N8-C9 86°, 11.7

### COCC(=O)OCS(C)(=O)=O

1: C1-O2-C3-C4 76°; O2-C3-C4-O5 1°; C3-C4-O6-C7 176°; C4-O6-C7-S8 -75°; O6-C7-S8-C9 108°, 0.0
2: C1-O2-C3-C4 -75°; O2-C3-C4-O5 166°; C3-C4-O6-C7 178°; C4-O6-C7-S8 -77°; O6-C7-S8-C9 106°, 0.2
3: C1-O2-C3-C4 -71°; O2-C3-C4-O5 151°; C3-C4-O6-C7 174°; C4-O6-C7-S8 -107°; O6-C7-S8-C9 -60°, 0.4
4: C1-O2-C3-C4 -76°; O2-C3-C4-O5 4°; C3-C4-O6-C7 -179°; C4-O6-C7-S8 -93°; O6-C7-S8-C9 75°, 0.9
5: C1-O2-C3-C4 -75°; O2-C3-C4-O5 4°; C3-C4-O6-C7 -170°; C4-O6-C7-S8 98°; O6-C7-S8-C9 66°, 1.0

### COCC(=O)OC[N+](=O)[O-]

1: C1-O2-C3-C4 75°; O2-C3-C4-O5 -3°; C3-C4-O6-C7 173°; C4-O6-C7-N8 -79°; O6-C7-N8-O9 5°, 0.0
2: C1-O2-C3-C4 -74°; O2-C3-C4-O5 -3°; C3-C4-O6-C7 173°; C4-O6-C7-N8 -79°; O6-C7-N8-O9 -177°, 2.0
3: C1-O2-C3-C4 74°; O2-C3-C4-O5 -164°; C3-C4-O6-C7 -178°; C4-O6-C7-N8 80°; O6-C7-N8-O9 177°, 2.5

17
COCC(=O)OC[N+](=O)[O-] conformer 1, 0.0 kJ/mol
C 2.601 1.054 -0.175
O 2.321 0.166 0.896
C 0.983 0.175 1.264
C 0.093 -0.564 0.290
O 0.410 -1.078 -0.740
O -1.192 -0.572 0.770
C -2.129 -1.097 -0.103
N -2.507 -0.080 -1.159
O -1.912 0.977 -1.191
O -3.404 -0.436 -1.902
H 2.323 2.076 0.094
H 2.074 0.759 -1.082
H 3.671 1.005 -0.347
H 0.892 -0.311 2.234
H 0.581 1.191 1.361
H -1.767 -1.958 -0.655
H -3.039 -1.308 0.445

17
COCC(=O)OC[N+](=O)[O-] conformer 2, 2.0 kJ/mol
C 1.480 -2.316 -1.171
O 2.017 -1.263 -0.389
C 1.124 -0.786 0.561
C 0.011 0.050 -0.030
O -0.137 0.362 -1.173
O -0.848 0.427 0.970
C -1.824 1.329 0.582
N -1.260 2.731 0.504
O -2.082 3.588 0.232
O -0.076 2.896 0.710
H 2.274 -2.651 -1.829
H 0.636 -1.973 -1.770
H 1.165 -3.146 -0.532
H 0.668 -1.592 1.149
H 1.671 -0.142 1.248
H -2.593 1.360 1.344
H -2.226 1.128 -0.406

17
COCC(=O)OC[N+](=O)[O-] conformer 3, 2.5 kJ/mol
C -2.032 -0.826 -0.841
O -1.171 -0.274 -1.824
C -0.679 0.972 -1.450
C 0.386 0.957 -0.370
O 0.719 1.918 0.261
O 0.967 -0.268 -0.228
C 1.915 -0.337 0.781
N 1.254 -0.495 2.133
O 2.032 -0.614 3.062
O 0.041 -0.500 2.195
H -2.377 -1.780 -1.226
H -2.891 -0.170 -0.674
H -1.510 -0.982 0.105
H -0.221 1.425 -2.330
H -1.466 1.645 -1.095
H 2.522 0.559 0.864
H 2.509 -1.231 0.636

### COCC(=O)OC[SiH3]

1: C1-O2-C3-C4 -74°; O2-C3-C4-O5 1°; C3-C4-O6-C7 180°; C4-O6-C7-Si8 -180°, 0.0
2: C1-O2-C3-C4 74°; O2-C3-C4-O5 0°; C3-C4-O6-C7 -180°; C4-O6-C7-Si8 -86°, 1.4
3: C1-O2-C3-C4 -74°; O2-C3-C4-O5 2°; C3-C4-O6-C7 179°; C4-O6-C7-Si8 -85°, 1.7
4: C1-O2-C3-C4 72°; O2-C3-C4-O5 -164°; C3-C4-O6-C7 179°; C4-O6-C7-Si8 -173°, 3.4
5: C1-O2-C3-C4 74°; O2-C3-C4-O5 -169°; C3-C4-O6-C7 178°; C4-O6-C7-Si8 -88°, 4.6

18
COCC(=O)OC[SiH3] conformer 1, 0.0 kJ/mol
C 2.387 -1.139 -2.055
O 2.677 -0.553 -0.799
C 1.615 -0.639 0.094
C 0.480 0.319 -0.221
O 0.431 1.081 -1.146
O -0.488 0.192 0.707
C -1.625 1.061 0.523
Si -2.834 0.715 1.921
H 2.127 -2.195 -1.935
H 3.289 -1.059 -2.653
H 1.573 -0.615 -2.557
H 1.196 -1.651 0.142
H 1.991 -0.391 1.086
H -2.069 0.872 -0.455
H -1.291 2.099 0.522
H -3.996 1.606 1.742
H -2.192 0.986 3.218
H -3.273 -0.691 1.866

18
COCC(=O)OC[SiH3] conformer 2, 1.4 kJ/mol
C -0.748 2.792 -0.801
O 0.264 2.721 0.186
C 0.180 1.570 0.961
C 0.644 0.319 0.237
O 1.052 0.265 -0.892
O 0.537 -0.739 1.058
C 0.952 -2.007 0.498
Si -0.459 -2.841 -0.437
H -1.738 2.774 -0.337
H -0.663 1.974 -1.516
H -0.614 3.737 -1.319
H -0.839 1.391 1.325
H 0.821 1.706 1.831
H 1.817 -1.854 -0.145
H 1.254 -2.607 1.354
H -1.562 -3.114 0.504
H 0.045 -4.115 -0.986
H -0.944 -1.972 -1.522

18
COCC(=O)OC[SiH3] conformer 3, 1.7 kJ/mol
C -2.851 -0.226 -1.512
O -2.026 -1.287 -1.065
C -1.368 -0.994 0.125
C -0.213 -0.022 -0.045
O 0.121 0.505 -1.072
O 0.394 0.166 1.138
C 1.534 1.057 1.117
Si 3.116 0.140 0.644
H -3.373 -0.587 -2.393
H -3.583 0.040 -0.744
H -2.260 0.651 -1.774
H -2.047 -0.583 0.881
H -0.961 -1.924 0.519
H 1.335 1.883 0.436
H 1.605 1.447 2.130
H 2.972 -0.490 -0.677
H 3.385 -0.894 1.660
H 4.222 1.117 0.631

18
COCC(=O)OC[SiH3] conformer 4, 3.4 kJ/mol
C -0.000 2.572 0.144
O 0.313 1.846 1.315
C -0.738 1.025 1.725
C -0.989 -0.207 0.871
O -2.010 -0.842 0.928
O 0.054 -0.524 0.092
C -0.134 -1.705 -0.718
Si 1.511 -2.083 -1.548
H 0.858 3.198 -0.080
H -0.185 1.905 -0.701
H -0.878 3.205 0.302
H -0.498 0.666 2.725
H -1.687 1.566 1.779
H -0.471 -2.528 -0.087
H -0.927 -1.519 -1.444
H 2.528 -2.380 -0.525
H 1.941 -0.933 -2.363
H 1.314 -3.261 -2.414

### COCC(=O)OC[Si](C)(C)C

1: C1-O2-C3-C4 -74°; O2-C3-C4-O5 1°; C3-C4-O6-C7 179°; C4-O6-C7-Si8 -179°; O6-C7-Si8-C9 -60°, 0.0
2: C1-O2-C3-C4 74°; O2-C3-C4-O5 3°; C3-C4-O6-C7 179°; C4-O6-C7-Si8 -95°; O6-C7-Si8-C9 -61°, 0.0
3: C1-O2-C3-C4 74°; O2-C3-C4-O5 -3°; C3-C4-O6-C7 -178°; C4-O6-C7-Si8 93°; O6-C7-Si8-C9 180°, 0.3
4: C1-O2-C3-C4 -73°; O2-C3-C4-O5 165°; C3-C4-O6-C7 -178°; C4-O6-C7-Si8 175°; O6-C7-Si8-C9 57°, 1.8
5: C1-O2-C3-C4 -73°; O2-C3-C4-O5 -1°; C3-C4-O6-C7 -180°; C4-O6-C7-Si8 82°; O6-C7-Si8-C9 -86°, 2.5